Computed conformers of C=CO[C@@H](/C=C\[SiH3])C1CC1 (isolated molecules, atoms numbered as in the SMILES, hydrogens last, ±0.4 kJ/mol)

conformer: shape | energy above the lowest (kJ/mol)
1: C1-C2-O3-C4 -6°; C2-O3-C4-C5 80°; O3-C4-C5-C6 27°; O3-C4-C8-C9 152° | 0.0
2: C1-C2-O3-C4 -1°; C2-O3-C4-C5 75°; O3-C4-C5-C6 -145°; O3-C4-C8-C9 35° | 3.2
3: C1-C2-O3-C4 -9°; C2-O3-C4-C5 86°; O3-C4-C5-C6 19°; O3-C4-C8-C9 41° | 3.6
4: C1-C2-O3-C4 2°; C2-O3-C4-C5 156°; O3-C4-C5-C6 12°; O3-C4-C8-C9 -145° | 4.4
5: C1-C2-O3-C4 -173°; C2-O3-C4-C5 71°; O3-C4-C5-C6 -127°; O3-C4-C8-C9 -36° | 7.6